## Bond dissociation enthalpies (computed, isolated molecules, 298.15 K, ±2 kJ/mol)

### c1nnc2nscc2n1

bond	radicals formed	bond dissociation enthalpy (kJ/mol)
C-H	[c]1nnc2nscc2n1 + [H]	464.5
C-H	[c]1snc2nncnc12 + [H]	494.0

### c1nnc2ocnc2n1

bond	radicals formed	bond dissociation enthalpy (kJ/mol)
C-H	[c]1nnc2ocnc2n1 + [H]	466.7
C-H	[c]1nc2ncnnc2o1 + [H]	494.7

### c1nnc2oncc2n1

bond	radicals formed	bond dissociation enthalpy (kJ/mol)
C-H	[c]1nnc2oncc2n1 + [H]	469.5
C-H	[c]1noc2nncnc12 + [H]	490.5

### c1nnc2scnc2n1

bond	radicals formed	bond dissociation enthalpy (kJ/mol)
C-H	[c]1nc2ncnnc2s1 + [H]	460.4
C-H	[c]1nnc2scnc2n1 + [H]	464.0

### c1nncc2[nH]ncc12

bond	radicals formed	bond dissociation enthalpy (kJ/mol)
N-H	C1=N[N]c2cnncc21 + [H]	437.0
C-H	[c]1nncc2cn[nH]c12 + [H]	448.7
C-H	[c]1nncc2[nH]ncc12 + [H]	451.6
C-H	[c]1n[nH]c2cnncc12 + [H]	493.9